**Enthalpies of isomers of C8H11F5O, computed (gas phase, 298.15 K, ±1 kJ/mol)**

isomer	enthalpy above the lowest of these (kJ/mol)
FC(F)[C@@H]1CC[C@@H](OC(F)(F)F)CC1	0.0
FC(F)[C@@H]1CC[C@H](OC(F)(F)F)CC1	2.2